Distorted molecules, calculated positions (Å), displacements from the relaxed shape (Å), forces (eV/Å, ±0.009) and work on the way back, half of force times distance (eV). Atoms in the order of the SMILES, hydrogens last

# OCC/C=C/C=C\S

{"atoms": ["O", "C", "C", "C", "C", "C", "C", "S", "H", "H", "H", "H", "H", "H", "H", "H", "H", "H"],
 "positions": [[0.71, 1.5, 2.24], [-0.53, 0.94, 2.57], [-1.42, 0.56, 1.31], [-0.67, -0.43, 0.5], [-0.09, -0.22, -0.66], [0.58, -1.26, -1.43], [1.15, -1.09, -2.65], [1.14, 0.48, -3.52], [1.07, 0.92, 1.61], [-0.43, 0.02, 3.22], [-1.03, 1.67, 3.18], [-2.33, 0.24, 1.67], [-1.48, 1.53, 0.76], [-0.63, -1.45, 0.97], [-0.14, 0.73, -1.12], [0.68, -2.24, -0.98], [1.63, -1.9, -3.12], [1.77, 0.02, -4.6]],
 "displacements": [[0.0, -0.01, -0.01], [0.01, 0.0, -0.01], [-0.06, -0.03, -0.03], [0.01, 0.03, -0.02], [0.01, 0.02, 0.01], [-0.01, 0.01, 0.0], [0.0, -0.01, -0.02], [0.0, 0.03, -0.04], [-0.06, -0.02, 0.02], [-0.02, -0.02, 0.03], [0.03, -0.01, 0.0], [0.02, -0.01, 0.01], [0.01, 0.03, 0.02], [0.0, 0.01, 0.02], [0.02, -0.02, -0.02], [0.03, 0.01, 0.01], [-0.02, 0.0, 0.02], [0.0, 0.01, -0.03]],
 "forces": [[-0.78, 0.76, 0.84], [-1.01, -1.4, 0.61], [3.6, 2.76, -0.13], [-1.03, -1.5, 1.64], [0.83, -1.2, -1.23], [0.33, 0.21, -0.03], [-0.69, 1.32, 0.61], [0.04, -0.79, 0.36], [1.08, -0.98, -1.33], [0.15, 0.82, -0.69], [-0.27, 0.24, 0.03], [-2.01, -0.73, 0.51], [-0.46, -0.89, 0.27], [0.1, 0.73, -0.54], [-0.19, 1.22, -0.35], [-0.09, 0.02, -0.02], [0.43, -0.61, -0.55], [-0.01, 0.02, 0.01]],
 "work": [[0.01], [0.01], [0.15], [0.04], [0.01], [0.0], [0.01], [0.02], [0.04], [0.02], [0.01], [0.01], [0.01], [0.0], [0.01], [0.0], [0.01], [0.0]]}

Sum of the work: 0.37 eV. Energy above the relaxed shape: 0.36 eV

# CC(C)[C@H]1CC[C@H](C#N)CC1

{"atoms": ["C", "C", "C", "C", "C", "C", "C", "C", "N", "C", "C", "H", "H", "H", "H", "H", "H", "H", "H", "H", "H", "H", "H", "H", "H", "H", "H", "H"],
 "positions": [[-1.67, 2.26, -0.78], [-0.23, 1.77, -0.66], [0.62, 2.85, 0.01], [-0.14, 0.43, 0.09], [-0.99, -0.66, -0.58], [-0.89, -2.0, 0.12], [0.56, -2.47, 0.2], [0.66, -3.76, 0.89], [0.73, -4.77, 1.45], [1.31, -1.38, 0.91], [1.31, -0.07, 0.2], [-2.12, 2.34, 0.21], [-2.29, 1.6, -1.38], [-1.69, 3.25, -1.24], [0.16, 1.61, -1.67], [1.68, 2.62, -0.01], [0.32, 2.98, 1.06], [0.48, 3.8, -0.49], [-0.53, 0.58, 1.1], [-0.66, -0.77, -1.62], [-2.04, -0.35, -0.61], [-1.29, -1.92, 1.14], [-1.49, -2.75, -0.39], [0.95, -2.61, -0.81], [1.06, -1.32, 1.94], [2.45, -1.74, 0.96], [1.73, -0.15, -0.8], [1.91, 0.66, 0.74]],
 "displacements": [[0.0, 0.0, 0.0], [0.0, 0.0, 0.0], [0.0, 0.0, 0.0], [0.0, 0.0, 0.0], [0.0, 0.0, 0.0], [0.0, 0.0, 0.0], [0.0, 0.0, 0.0], [0.0, 0.0, 0.0], [0.0, 0.0, 0.0], [-0.1, 0.03, 0.0], [0.0, 0.0, 0.0], [0.0, 0.0, 0.0], [0.0, 0.0, 0.0], [0.0, 0.0, 0.0], [0.0, 0.0, 0.0], [0.0, 0.0, 0.0], [0.0, 0.0, 0.0], [0.0, 0.0, 0.0], [0.0, 0.0, 0.0], [0.0, 0.0, 0.0], [0.0, 0.0, 0.0], [0.0, 0.0, 0.0], [0.0, 0.0, 0.0], [0.0, 0.0, 0.0], [0.0, 0.0, 0.0], [0.0, 0.0, 0.0], [0.0, 0.0, 0.0], [0.0, 0.0, 0.0]],
 "forces": [[0.01, 0.03, 0.01], [-0.09, -0.01, 0.0], [0.01, -0.03, 0.02], [-0.05, 0.39, -0.22], [0.03, -0.01, 0.0], [-0.3, -0.29, -0.23], [-0.96, -0.05, -0.22], [0.08, 0.06, 0.11], [-0.01, 0.04, -0.05], [4.9, -1.57, 0.0], [-0.77, 0.65, -0.26], [0.0, 0.0, 0.0], [-0.01, -0.01, -0.01], [-0.01, 0.0, -0.01], [0.0, 0.0, 0.0], [-0.01, 0.01, 0.0], [0.0, 0.0, -0.01], [0.0, 0.02, -0.01], [0.02, 0.0, 0.01], [0.0, 0.0, -0.01], [0.01, 0.0, 0.01], [0.02, -0.01, 0.0], [-0.08, 0.03, -0.01], [0.06, 0.08, 0.05], [-0.67, 0.2, 0.73], [-2.16, 0.69, -0.03], [0.0, -0.11, 0.06], [0.0, -0.11, 0.06]],
 "work": [[0.0], [0.0], [0.0], [0.0], [0.0], [0.0], [0.0], [0.0], [0.0], [0.27], [0.0], [0.0], [0.0], [0.0], [0.0], [0.0], [0.0], [0.0], [0.0], [0.0], [0.0], [0.0], [0.0], [0.0], [0.0], [0.0], [0.0], [0.0]]}

Sum of the work: 0.27 eV. Energy above the relaxed shape: 0.30 eV

# C#CCC(=O)N(C)CC(=O)O

{"atoms": ["C", "C", "C", "C", "O", "N", "C", "C", "C", "O", "O", "H", "H", "H", "H", "H", "H", "H", "H", "H"],
 "positions": [[1.5, -0.59, 3.26], [1.58, -0.06, 2.09], [1.7, 0.69, 0.9], [0.45, 0.92, 0.12], [0.07, 2.0, -0.03], [-0.3, -0.15, -0.15], [0.1, -1.49, -0.06], [-1.72, 0.08, -0.73], [-1.64, 0.33, -2.22], [-2.09, -0.29, -3.03], [-0.97, 1.56, -2.56], [1.35, -1.12, 4.08], [2.42, 0.13, 0.22], [2.08, 1.66, 1.1], [1.16, -1.62, 0.15], [-0.04, -2.1, -1.0], [-0.51, -2.06, 0.73], [-2.04, 0.94, -0.25], [-2.17, -0.8, -0.67], [-0.7, 1.88, -1.73]],
 "displacements": [[0.08, 0.03, 0.07], [0.01, -0.03, -0.06], [-0.02, 0.0, 0.01], [0.05, 0.01, -0.04], [0.04, -0.06, 0.07], [0.03, 0.01, 0.04], [0.01, 0.06, 0.04], [-0.06, 0.0, 0.02], [-0.04, -0.06, 0.02], [-0.02, 0.05, 0.05], [0.02, 0.02, -0.01], [0.04, 0.01, -0.03], [0.0, -0.04, -0.02], [-0.04, -0.02, 0.03], [0.02, 0.0, -0.02], [0.02, -0.07, 0.06], [-0.02, 0.01, 0.07], [0.08, 0.03, -0.03], [0.08, 0.02, -0.05], [-0.03, -0.08, 0.0]],
 "forces": [[0.73, 4.25, -8.68], [-0.76, -3.32, 7.48], [2.18, -1.26, -2.08], [0.48, -4.67, 1.98], [-1.97, 6.04, -1.5], [-2.46, 0.12, -1.8], [-0.25, -3.41, 0.27], [5.53, 2.15, -0.74], [4.27, 7.11, 4.68], [-3.62, -5.37, -6.15], [-1.66, -2.83, -1.18], [-0.39, -1.7, 2.8], [-0.52, 0.86, 0.69], [0.61, 0.93, 0.12], [-0.18, 0.2, 0.26], [-0.12, 1.0, 0.62], [0.94, 0.85, -0.92], [-1.31, 1.05, 0.99], [-2.53, -3.49, 1.07], [1.04, 1.49, 2.1]],
 "work": [[0.21], [0.18], [0.03], [0.05], [0.27], [0.07], [0.1], [0.17], [0.25], [0.25], [0.04], [0.06], [0.02], [0.02], [0.0], [0.02], [0.04], [0.05], [0.16], [0.08]]}

Sum of the work: 2.08 eV. Energy above the relaxed shape: 2.05 eV

# C=C(/C=C/C#N)CN

{"atoms": ["C", "C", "C", "C", "C", "N", "C", "N", "H", "H", "H", "H", "H", "H", "H", "H"],
 "positions": [[1.88, -1.09, 0.3], [0.78, -0.35, 0.04], [-0.35, -0.86, -0.71], [-1.48, -0.24, -0.92], [-2.49, -0.82, -1.73], [-3.4, -1.35, -2.3], [0.76, 1.16, 0.44], [-0.28, 1.38, 1.37], [1.88, -2.15, -0.02], [2.75, -0.74, 0.86], [-0.24, -1.93, -1.06], [-1.68, 0.74, -0.61], [1.76, 1.36, 0.83], [0.59, 1.73, -0.47], [-0.19, 0.86, 2.25], [-0.28, 2.34, 1.7]],
 "displacements": [[0.03, 0.02, -0.01], [-0.01, -0.02, 0.0], [-0.01, 0.04, -0.02], [0.0, 0.0, 0.04], [0.04, 0.04, -0.02], [-0.01, 0.0, 0.01], [-0.02, 0.04, 0.0], [0.02, -0.01, -0.02], [0.0, -0.01, -0.02], [0.04, -0.02, 0.03], [-0.01, -0.01, -0.03], [-0.02, -0.02, -0.01], [-0.01, -0.01, 0.01], [-0.01, 0.0, -0.03], [-0.02, 0.02, 0.02], [0.01, -0.02, 0.03]],
 "forces": [[-0.84, -0.75, -0.24], [1.09, 1.33, 0.33], [2.25, -3.03, 0.39], [-1.73, 0.33, -1.41], [-3.36, -2.23, -1.64], [3.05, 1.87, 1.72], [1.13, -1.94, -0.56], [-1.39, 0.89, 1.63], [0.16, 0.72, 0.22], [-0.4, 0.08, -0.3], [-0.18, 1.4, 0.28], [-0.04, 1.18, 0.64], [0.03, 0.25, -0.23], [0.04, 0.15, 0.17], [0.24, -0.23, -0.62], [-0.06, -0.02, -0.37]],
 "work": [[0.02], [0.02], [0.08], [0.03], [0.1], [0.01], [0.05], [0.03], [0.01], [0.01], [0.01], [0.01], [0.0], [0.0], [0.01], [0.01]]}

Sum of the work: 0.39 eV. Energy above the relaxed shape: 0.40 eV

# CC(C)(C)/C=C\[C@@H]1C[C@H]1Cl

{"atoms": ["C", "C", "C", "C", "C", "C", "C", "C", "C", "Cl", "H", "H", "H", "H", "H", "H", "H", "H", "H", "H", "H", "H", "H", "H", "H"],
 "positions": [[0.8, 1.12, 0.96], [0.5, 1.29, -0.52], [-0.67, 2.45, -0.62], [1.61, 1.63, -1.38], [-0.22, 0.09, -1.03], [-0.52, -1.11, -0.65], [-0.44, -1.69, 0.71], [-0.25, -3.32, 0.78], [-1.43, -2.56, 1.2], [-1.72, -2.45, 2.98], [1.56, 0.4, 1.06], [1.13, 2.11, 1.38], [-0.05, 0.98, 1.61], [-0.22, 3.46, -0.25], [-0.93, 2.62, -1.7], [-1.55, 2.28, 0.02], [2.12, 2.53, -0.94], [1.43, 1.8, -2.36], [2.33, 0.82, -1.24], [-0.47, 0.3, -2.12], [-1.01, -1.84, -1.31], [0.16, -1.21, 1.41], [0.46, -3.61, 1.45], [-0.27, -3.81, -0.21], [-2.43, -2.52, 0.74]],
 "displacements": [[0.0, -0.06, -0.02], [0.11, -0.04, -0.03], [-0.06, -0.03, -0.01], [-0.03, -0.04, -0.07], [0.03, -0.02, 0.08], [0.03, 0.0, 0.0], [-0.11, 0.04, 0.03], [-0.01, -0.08, 0.02], [0.03, -0.02, -0.05], [0.04, 0.01, 0.0], [0.0, -0.02, -0.05], [-0.08, -0.02, 0.05], [0.01, 0.04, 0.0], [-0.06, 0.05, 0.0], [-0.02, -0.01, -0.06], [-0.04, 0.0, 0.04], [0.03, -0.07, 0.01], [0.05, -0.01, 0.0], [-0.05, -0.06, 0.0], [0.06, 0.01, 0.02], [0.02, -0.06, 0.05], [-0.09, -0.01, 0.0], [0.04, 0.04, -0.05], [0.06, 0.0, -0.05], [-0.05, 0.1, 0.05]],
 "forces": [[0.31, 2.97, -0.04], [-5.35, 0.79, 2.22], [1.82, 1.13, -0.14], [3.27, 0.74, 3.37], [0.41, 2.05, -3.89], [-1.24, -2.78, 1.95], [2.26, -0.67, -1.91], [-1.53, 1.89, -3.09], [-2.75, -0.59, 1.99], [0.02, -0.1, -0.42], [0.89, -0.94, 0.66], [0.43, -0.75, -0.5], [-0.42, -0.82, -0.36], [-0.5, -1.55, -0.57], [0.0, -0.31, 1.12], [0.43, -0.34, -0.52], [-0.4, -0.66, -0.6], [-0.85, 0.33, -2.85], [0.38, -0.06, -0.47], [0.15, -0.42, 0.92], [0.08, 0.64, -0.33], [0.73, 0.65, 1.06], [1.32, -0.8, 1.71], [-0.04, 0.26, 0.84], [0.56, -0.69, -0.14]],
 "work": [[0.09], [0.34], [0.07], [0.18], [0.17], [0.02], [0.17], [0.1], [0.09], [0.0], [0.01], [0.02], [0.02], [0.02], [0.03], [0.02], [-0.01], [0.02], [0.01], [-0.01], [0.03], [0.04], [0.03], [0.02], [0.05]]}

Sum of the work: 1.52 eV. Energy above the relaxed shape: 1.51 eV

# N#C[C@@H]1COOO1

{"atoms": ["N", "C", "C", "C", "O", "O", "O", "H", "H", "H"],
 "positions": [[1.52, 1.4, 1.73], [1.11, 1.13, 0.81], [0.34, 0.47, -0.4], [-0.92, -0.35, -0.01], [-0.84, -1.55, -0.59], [0.8, -1.66, -0.66], [1.03, -0.44, -1.03], [0.04, 1.37, -0.94], [-1.83, 0.17, -0.16], [-0.9, -0.6, 1.16]],
 "displacements": [[0.02, -0.05, -0.08], [0.13, 0.1, -0.05], [0.07, -0.05, -0.08], [0.03, 0.0, -0.08], [-0.11, -0.01, 0.06], [0.11, -0.01, -0.08], [-0.05, -0.09, 0.06], [0.03, 0.02, 0.03], [0.06, 0.11, 0.11], [0.06, -0.06, 0.02]],
 "forces": [[7.55, 5.14, 16.09], [-8.86, -6.74, -16.93], [-1.13, 3.01, 4.06], [0.57, -0.17, 5.95], [0.91, -1.84, -2.12], [-2.65, -2.32, 1.98], [4.01, 1.91, -4.91], [0.44, -0.59, -1.17], [-1.0, 0.39, -0.91], [0.15, 1.23, -2.03]],
 "work": [[0.7], [0.49], [0.28], [0.23], [0.1], [0.21], [0.33], [0.02], [0.06], [0.05]]}

Sum of the work: 2.47 eV. Energy above the relaxed shape: 2.45 eV